Calculated bond strengths (gas phase, 298.15 K, ±2 kJ/mol)

**CCOC(C)c1nnnn1CN**

| bond | radicals formed | bond dissociation enthalpy (kJ/mol) |
| --- | --- | --- |
| C-C | methyl radical ([CH3]) + [CH2]OC(C)c1nnnn1CN | 371 |
| C-O | ethyl radical ([CH2]C) + CC([O])c1nnnn1CN | 369 |
| C-O | CC[O] + C[CH]c1nnnn1CN | 325 |
| C-C | CCO[CH]c1nnnn1CN + methyl radical ([CH3]) | 329 |
| C-C | C[CH]OCC + NCn1[c]nnn1 | 463 |
| C-N | CCOC(C)C1=NN=N[N]1 + [CH2]N | 398 |
| C-N | [CH2]n1nnnc1C(C)OCC + amino radical ([NH2]) | 361 |
| C-H | [CH2]COC(C)c1nnnn1CN + hydrogen atom ([H]) | 431 |
| C-H | C[CH]OC(C)c1nnnn1CN + hydrogen atom ([H]) | 399 |
| C-H | CCO[C](C)c1nnnn1CN + hydrogen atom ([H]) | 360 |
| C-H | [CH2]C(OCC)c1nnnn1CN + hydrogen atom ([H]) | 433 |
| C-H | CCOC(C)c1nnnn1[CH]N + hydrogen atom ([H]) | 380 |
| N-H | CCOC(C)c1nnnn1C[NH] + hydrogen atom ([H]) | 433 |

**CCCOC(=O)c1cccc(N(C)C)c1**

| bond | radicals formed | bond dissociation enthalpy (kJ/mol) |
| --- | --- | --- |
| C-C | methyl radical ([CH3]) + [CH2]COC(=O)c1cccc(N(C)C)c1 | 380 |
| C-C | ethyl radical ([CH2]C) + [CH2]OC(=O)c1cccc(N(C)C)c1 | 372 |
| C-O | [CH2]CC + CN(C)c1cccc(C([O])=O)c1 | 374 |
| C-O | CCC[O] + CN(C)c1cccc([C]=O)c1 | 419 |
| C-C | CCCO[C]=O + CN(C)c1c[c]ccc1 | 450 |
| C-N | CCCOC(=O)c1c[c]ccc1 + C[N]C | 398 |
| C-N | CCCOC(=O)c1cccc([N]C)c1 + methyl radical ([CH3]) | 295 |
| C-H | [CH2]CCOC(=O)c1cccc(N(C)C)c1 + hydrogen atom ([H]) | 425 |
| C-H | C[CH]COC(=O)c1cccc(N(C)C)c1 + hydrogen atom ([H]) | 416 |
| C-H | CC[CH]OC(=O)c1cccc(N(C)C)c1 + hydrogen atom ([H]) | 409 |
| C-H | CCCOC(=O)c1[c]ccc(N(C)C)c1 + hydrogen atom ([H]) | 480 |
| C-H | CCCOC(=O)c1c[c]cc(N(C)C)c1 + hydrogen atom ([H]) | 470 |
| C-H | CCCOC(=O)c1cc[c]c(N(C)C)c1 + hydrogen atom ([H]) | 466 |
| C-H | [CH2]N(C)c1cccc(C(=O)OCCC)c1 + hydrogen atom ([H]) | 378 |
| C-H | CCCOC(=O)c1[c]c(N(C)C)ccc1 + hydrogen atom ([H]) | 471 |

**CC(=O)c1nc(N)co1**

| bond | radicals formed | bond dissociation enthalpy (kJ/mol) |
| --- | --- | --- |
| C-C | methyl radical ([CH3]) + Nc1coc([C]=O)n1 | 371 |
| C-C | acetyl radical (C[C]=O) + Nc1co[c]n1 | 433 |
| C-N | CC(=O)c1n[c]co1 + amino radical ([NH2]) | 462 |
| C-H | [CH2]C(=O)c1nc(N)co1 + hydrogen atom ([H]) | 401 |
| N-H | CC(=O)c1nc([NH])co1 + hydrogen atom ([H]) | 373 |
| C-H | CC(=O)c1nc(N)[c]o1 + hydrogen atom ([H]) | 511 |

**CS(=O)(=O)C1CCCCC1CO**

| bond | radicals formed | bond dissociation enthalpy (kJ/mol) |
| --- | --- | --- |
| C-S | methyl radical ([CH3]) + O=[S](=O)C1CCCCC1CO | 296 |
| C-S | C[S](=O)=O + OCC1[CH]CCCC1 | 310 |
| C-C | CS(=O)(=O)C1[CH]CCCC1 + [CH2]O | 368 |
| C-O | [CH2]C1CCCCC1S(C)(=O)=O + hydroxyl radical ([OH]) | 407 |
| C-H | [CH2]S(=O)(=O)C1CCCCC1CO + hydrogen atom ([H]) | 438 |
| C-H | CS(=O)(=O)[C]1CCCCC1CO + hydrogen atom ([H]) | 410 |
| C-H | CS(=O)(=O)C1[CH]CCCC1CO + hydrogen atom ([H]) | 416 |
| C-H | CS(=O)(=O)C1C[CH]CCC1CO + hydrogen atom ([H]) | 415 |
| C-H | CS(=O)(=O)C1CC[CH]CC1CO + hydrogen atom ([H]) | 415 |
| C-H | CS(=O)(=O)C1CCC[CH]C1CO + hydrogen atom ([H]) | 416 |
| C-H | CS(=O)(=O)C1CCCC[C]1CO + hydrogen atom ([H]) | 399 |
| C-H | CS(=O)(=O)C1CCCCC1[CH]O + hydrogen atom ([H]) | 403 |
| O-H | CS(=O)(=O)C1CCCCC1C[O] + hydrogen atom ([H]) | 449 |

**C#CCNC(=O)c1cccc(OC(C)=O)c1**

| bond | radicals formed | bond dissociation enthalpy (kJ/mol) |
| --- | --- | --- |
| C-C | [C]#C + [CH2]NC(=O)c1cccc(OC(C)=O)c1 | 484 |
| C-N | C#C[CH2] + CC(=O)Oc1cccc(C([NH])=O)c1 | 342 |
| C-N | C#CC[NH] + CC(=O)Oc1cccc([C]=O)c1 | 406 |
| C-C | C#CCN[C]=O + CC(=O)Oc1c[c]ccc1 | 427 |
| C-O | C#CCNC(=O)c1c[c]ccc1 + CC([O])=O | 420 |
| C-O | C#CCNC(=O)c1cccc([O])c1 + acetyl radical (C[C]=O) | 322 |
| C-C | C#CCNC(=O)c1cccc(O[C]=O)c1 + methyl radical ([CH3]) | 393 |
| C-H | [C]#CCNC(=O)c1cccc(OC(C)=O)c1 + hydrogen atom ([H]) | 559 |
| C-H | C#C[CH]NC(=O)c1cccc(OC(C)=O)c1 + hydrogen atom ([H]) | 343 |
| N-H | C#CC[N]C(=O)c1cccc(OC(C)=O)c1 + hydrogen atom ([H]) | 450 |
| C-H | C#CCNC(=O)c1[c]ccc(OC(C)=O)c1 + hydrogen atom ([H]) | 469 |
| C-H | C#CCNC(=O)c1c[c]cc(OC(C)=O)c1 + hydrogen atom ([H]) | 473 |
| C-H | C#CCNC(=O)c1cc[c]c(OC(C)=O)c1 + hydrogen atom ([H]) | 481 |
| C-H | C#CCNC(=O)c1cccc(OC([CH2])=O)c1 + hydrogen atom ([H]) | 412 |
| C-H | C#CCNC(=O)c1[c]c(OC(C)=O)ccc1 + hydrogen atom ([H]) | 464 |

**CC(C)(C)c1cncc(Cl)c1**

| bond | radicals formed | bond dissociation enthalpy (kJ/mol) |
| --- | --- | --- |
| C-C | methyl radical ([CH3]) + C[C](C)c1cncc(Cl)c1 | 318 |
| C-C | tert-butyl radical (C[C](C)C) + Clc1c[c]cnc1 | 416 |
| C-Cl | CC(C)(C)c1c[c]cnc1 + chlorine atom ([Cl]) | 404 |
| C-H | [CH2]C(C)(C)c1cncc(Cl)c1 + hydrogen atom ([H]) | 428 |
| C-H | CC(C)(C)c1[c]ncc(Cl)c1 + hydrogen atom ([H]) | 445 |
| C-H | CC(C)(C)c1cn[c]c(Cl)c1 + hydrogen atom ([H]) | 454 |
| C-H | CC(C)(C)c1[c]c(Cl)cnc1 + hydrogen atom ([H]) | 471 |

**C=CN(C)CP(C)C**

| bond | radicals formed | bond dissociation enthalpy (kJ/mol) |
| --- | --- | --- |
| C-N | vinyl radical ([CH]=C) + C[N]CP(C)C | 389 |
| C-N | C=C[N]CP(C)C + methyl radical ([CH3]) | 275 |
| C-N | C=C[N]C + [CH2]P(C)C | 262 |
| C-P | [CH2]N(C)C=C + C[P]C | 256 |
| C-P | C=CN(C)C[P]C + methyl radical ([CH3]) | 310 |
| C-H | [CH]=CN(C)CP(C)C + hydrogen atom ([H]) | 469 |
| C-H | C=[C]N(C)CP(C)C + hydrogen atom ([H]) | 445 |
| C-H | [CH2]N(C=C)CP(C)C + hydrogen atom ([H]) | 378 |
| C-H | C=CN(C)[CH]P(C)C + hydrogen atom ([H]) | 359 |
| C-H | [CH2]P(C)CN(C)C=C + hydrogen atom ([H]) | 406 |